**Conformers, calculated (gas phase, atoms numbered as in the SMILES, hydrogens last, machine-learned potential, ±0.1 kcal/mol)**

COCN(C)/C=C/Cc1ccccc1:

conformer: shape, ΔE (kcal/mol)
- 1: C1-O2-C3-N4 68°; O2-C3-N4-C5 60°; C3-N4-C6-C7 156°; C6-C7-C8-C9 5°; C7-C8-C9-C10 -92°, 0.00
- 2: C1-O2-C3-N4 68°; O2-C3-N4-C5 60°; C3-N4-C6-C7 155°; C6-C7-C8-C9 117°; C7-C8-C9-C10 109°, 0.16
- 3: C1-O2-C3-N4 -177°; O2-C3-N4-C5 69°; C3-N4-C6-C7 150°; C6-C7-C8-C9 117°; C7-C8-C9-C10 124°, 1.12
- 4: C1-O2-C3-N4 180°; O2-C3-N4-C5 69°; C3-N4-C6-C7 153°; C6-C7-C8-C9 3°; C7-C8-C9-C10 89°, 1.30
- 5: C1-O2-C3-N4 -65°; O2-C3-N4-C5 -72°; C3-N4-C6-C7 167°; C6-C7-C8-C9 120°; C7-C8-C9-C10 -48°, 1.32

c1cc2c(nn1)C[C@@H](OCc1cncc3ncsc13)OC2:

- 1: C7-C8-O9-C10 -171°; C8-O9-C10-C11 71°; O9-C10-C11-C12 -139°, 0.00
- 2: C7-C8-O9-C10 -175°; C8-O9-C10-C11 -102°; O9-C10-C11-C12 136°, 0.29
- 3: C7-C8-O9-C10 -174°; C8-O9-C10-C11 -101°; O9-C10-C11-C12 134°, 0.30
- 4: C7-C8-O9-C10 -179°; C8-O9-C10-C11 59°; O9-C10-C11-C12 -130°, 1.11
- 5: C7-C8-O9-C10 -168°; C8-O9-C10-C11 -89°; O9-C10-C11-C12 -73°, 1.83

COc1ccc([C@H]2C=C[C@@H](B(O)O)C=C2)cc1:

- 1: C1-O2-C3-C4 179°; C5-C6-C7-C8 88°; C9-C10-B11-O12 30°; C10-B11-O12-H27 -3°; C10-B11-O13-H28 -177°, 0.00
- 2: C1-O2-C3-C4 -1°; C5-C6-C7-C8 139°; C9-C10-B11-O12 -81°; C10-B11-O12-H27 176°; C10-B11-O13-H28 3°, 0.08
- 3: C1-O2-C3-C4 0°; C5-C6-C7-C8 102°; C9-C10-B11-O12 24°; C10-B11-O12-H27 -3°; C10-B11-O13-H28 3°, 2.60
- 4: C1-O2-C3-C4 -179°; C5-C6-C7-C8 109°; C9-C10-B11-O12 103°; C10-B11-O12-H27 -178°; C10-B11-O13-H28 176°, 5.05

COc1ccc([C@H]2C=C[C@H](B(O)O)C=C2)cc1:

- 1: C1-O2-C3-C4 -179°; C5-C6-C7-C8 -58°; C9-C10-B11-O12 -97°; C10-B11-O12-H27 -3°; C10-B11-O13-H28 -176°, 0.00
- 2: C1-O2-C3-C4 -179°; C5-C6-C7-C8 115°; C9-C10-B11-O12 -25°; C10-B11-O12-H27 2°; C10-B11-O13-H28 177°, 0.07
- 3: C1-O2-C3-C4 -180°; C5-C6-C7-C8 -59°; C9-C10-B11-O12 83°; C10-B11-O12-H27 3°; C10-B11-O13-H28 -3°, 2.46
- 4: C1-O2-C3-C4 1°; C5-C6-C7-C8 -67°; C9-C10-B11-O12 -158°; C10-B11-O12-H27 -177°; C10-B11-O13-H28 178°, 4.79